# Reaction energies, calculated (gas phase, 298.15 K, machine-learned potential, ±2 kJ/mol)

{"reaction": "CCCC(N)COC + methane (C) ⇌ propane (CCC) + COCC(C)N", "heat_of_reaction_kj_per_mol": 8, "delta_g_kj_per_mol": 3, "log10_k": -0.5}
{"reaction": "CCCC(N)COC + chlorine (ClCl) ⇌ CCC(Cl)C(N)COC + hydrogen chloride (Cl)", "heat_of_reaction_kj_per_mol": -135, "delta_g_kj_per_mol": -130, "log10_k": 22.8}
{"reaction": "CN(C)CCCS + chlorine (ClCl) ⇌ CN(C)CCC(S)Cl + hydrogen chloride (Cl)", "heat_of_reaction_kj_per_mol": -120, "delta_g_kj_per_mol": -119, "log10_k": 20.9}
{"reaction": "CN(C)CCCS + chlorine (ClCl) ⇌ CN(C)CC(Cl)CS + hydrogen chloride (Cl)", "heat_of_reaction_kj_per_mol": -125, "delta_g_kj_per_mol": -122, "log10_k": 21.4}
{"reaction": "O=CCCC(=O)O + methylamine (CN) ⇌ CN=CCCC(=O)O + water (O)", "heat_of_reaction_kj_per_mol": -20, "delta_g_kj_per_mol": -12, "log10_k": 2.0}
{"reaction": "O=CCCC(=O)O + methanol (CO) ⇌ COC(O)CCC(=O)O", "heat_of_reaction_kj_per_mol": -55, "delta_g_kj_per_mol": 2, "log10_k": -0.4}
{"reaction": "CC#CC1COOO1 + hydrogen ([H][H]) ⇌ CC=CC1COOO1", "heat_of_reaction_kj_per_mol": -178, "delta_g_kj_per_mol": -137, "log10_k": 24.1}
{"reaction": "CC#CC1COOO1 + chlorine (ClCl) ⇌ CC#CC1(Cl)COOO1 + hydrogen chloride (Cl)", "heat_of_reaction_kj_per_mol": -121, "delta_g_kj_per_mol": -117, "log10_k": 20.6}
{"reaction": "NC(=S)CC1CO1 + water (O) ⇌ NC(=S)CC(O)CO", "heat_of_reaction_kj_per_mol": -96, "delta_g_kj_per_mol": -52, "log10_k": 9.1}
{"reaction": "NC(=S)CC1CO1 + chlorine (ClCl) ⇌ NC(=S)CC1OC1Cl + hydrogen chloride (Cl)", "heat_of_reaction_kj_per_mol": -124, "delta_g_kj_per_mol": -122, "log10_k": 21.4}
{"reaction": "COC1CN(O)CCO1 + chlorine (ClCl) ⇌ COC1CN(O)CC(Cl)O1 + hydrogen chloride (Cl)", "heat_of_reaction_kj_per_mol": -131, "delta_g_kj_per_mol": -129, "log10_k": 22.6}
{"reaction": "COC1CN(O)CCO1 + chlorine (ClCl) ⇌ COC1(Cl)CN(O)CCO1 + hydrogen chloride (Cl)", "heat_of_reaction_kj_per_mol": -144, "delta_g_kj_per_mol": -140, "log10_k": 24.6}
{"reaction": "COc1nnccc1O + nitric acid (O[N+](=O)[O-]) ⇌ COc1nnc([N+](=O)[O-])cc1O + water (O)", "heat_of_reaction_kj_per_mol": -109, "delta_g_kj_per_mol": -104, "log10_k": 18.2}
{"reaction": "COc1nnccc1O + chlorine (ClCl) ⇌ COc1nnc(Cl)cc1O + hydrogen chloride (Cl)", "heat_of_reaction_kj_per_mol": -121, "delta_g_kj_per_mol": -119, "log10_k": 20.8}
{"reaction": "CC(C)CS + chlorine (ClCl) ⇌ CC(C)C(S)Cl + hydrogen chloride (Cl)", "heat_of_reaction_kj_per_mol": -120, "delta_g_kj_per_mol": -117, "log10_k": 20.6}
{"reaction": "CC(C)CS + chlorine (ClCl) ⇌ CC(C)(Cl)CS + hydrogen chloride (Cl)", "heat_of_reaction_kj_per_mol": -140, "delta_g_kj_per_mol": -135, "log10_k": 23.7}